Reaction energies, calculated (isolated molecules, 298.15 K, ±0.8 kcal/mol)

reaction                                                                                     type                                                   reaction enthalpy (kcal/mol)
COC(=O)C1C=C(N(C)C)C1 + Cl = COC(=O)C1CC(Cl)(N(C)C)C1                                        addition of hydrogen chloride to the C=C bond          -19.3
COC(=O)C1C=C(N(C)C)C1 + O = COC(=O)C1CC(O)(N(C)C)C1                                          addition of water to the C=C bond                      -13.2
COC(=O)C1C=C(N(C)C)C1 + ClCl = COC(=O)C1C=C(N(C)CCl)C1 + Cl                                  chlorination of a saturated carbon                     -33.1
COC(=O)C1C=C(N(C)C)C1 + Br = COC(=O)C1CC(Br)(N(C)C)C1                                        addition of hydrogen bromide to the C=C bond           -22.2
CC(C)(C)C1CCCC(Cc2ccccc2)C1 + O[N+](=O)[O-] = CC(C)(C)C1CCCC(Cc2ccc([N+](=O)[O-])cc2)C1 + O  nitration of the aromatic ring with nitric acid        -31.3
CC(C)(C)C1CCCC(Cc2ccccc2)C1 + ClCl = CC(C)(C)C1CCCC(Cc2cccc(Cl)c2)C1 + Cl                    chlorination of the aromatic ring                      -29.9
CC(C)(C)C1CCCC(Cc2ccccc2)C1 + ClCl = CC(C)(C)C1CCCC(Cc2ccc(Cl)cc2)C1 + Cl                    chlorination of the aromatic ring                      -29.6
CC(C)(C)C1CCCC(Cc2ccccc2)C1 + C = CC(C)C + CC1CCCC(Cc2ccccc2)C1                              exchange of groups with methane                        2.0
O=Cc1ccc2c(O)c[nH]c2c1 + C = C=O + Cc1ccc2c(O)c[nH]c2c1                                      exchange of groups with methane                        14.1
O=Cc1ccc2c(O)c[nH]c2c1 + O[N+](=O)[O-] = O=Cc1cc2[nH]cc(O)c2cc1[N+](=O)[O-] + O              nitration of the aromatic ring with nitric acid        -25.8
O=Cc1ccc2c(O)c[nH]c2c1 + O[N+](=O)[O-] = O=Cc1cc([N+](=O)[O-])c2c(O)c[nH]c2c1 + O            nitration of the aromatic ring with nitric acid        -32.8
O=Cc1ccc2c(O)c[nH]c2c1 + OO = O=C(O)c1ccc2c(O)c[nH]c2c1 + O                                  oxidation of the C(=O)-H group with hydrogen peroxide  -87.0
CC(=O)OC1C(=O)NC(=O)C1CN + ClCl = CC(=O)OC1C(=O)NC(=O)C1(Cl)CN + Cl                          chlorination of a saturated carbon                     -26.7
CC(=O)OC1C(=O)NC(=O)C1CN + ClCl = CC(=O)OC1C(=O)NC(=O)C1C(N)Cl + Cl                          chlorination of a saturated carbon                     -34.5
CC(=O)OC1C(=O)NC(=O)C1CN + C = CC + NCC1C(=O)NC(=O)C1OC=O                                    exchange of groups with methane                        10.8
CC(=O)OC1C(=O)NC(=O)C1CN + O = CC(=O)O + NCC1C(=O)NC(=O)C1O                                  hydrolysis of the C(=O)-O bond                         1.6